# Conformers of C=C[C@@H](OC(=O)CC#CC)P(C)C, calculated (gas phase, atoms numbered as in the SMILES, hydrogens last, machine-learned potential, ±0.1 kcal/mol)

| conformer | shape | relative energy (kcal/mol) |
| --- | --- | --- |
| 1 | C1-C2-C3-O4 -5°; C2-C3-O4-C5 -134°; C3-O4-C5-O6 5°; O4-C5-C7-C8 56°; C2-C3-P11-C12 -174° | 0.00 |
| 2 | C1-C2-C3-O4 138°; C2-C3-O4-C5 -136°; C3-O4-C5-O6 5°; O4-C5-C7-C8 55°; C2-C3-P11-C12 -169° | 1.22 |
| 3 | C1-C2-C3-O4 122°; C2-C3-O4-C5 -100°; C3-O4-C5-O6 1°; O4-C5-C7-C8 51°; C2-C3-P11-C12 -173° | 1.67 |
| 4 | C1-C2-C3-O4 133°; C2-C3-O4-C5 -132°; C3-O4-C5-O6 4°; O4-C5-C7-C8 67°; C2-C3-P11-C12 178° | 1.92 |
| 5 | C1-C2-C3-O4 132°; C2-C3-O4-C5 -130°; C3-O4-C5-O6 -2°; O4-C5-C7-C8 173°; C2-C3-P11-C12 75° | 2.54 |